# Reaction enthalpies from bond strengths, calculated (isolated molecules, 298.15 K, bond dissociation enthalpies in kJ/mol, ±3 kJ/mol)

CCc1cccc(C(=O)NCC(C)(C)C)c1 + bromine (BrBr) → CC(C)(C)CNC(=O)c1cccc(CCBr)c1 + hydrogen bromide (Br); broken C-H in CCc1cccc(C(=O)NCC(C)(C)C)c1 426, Br-Br in bromine (BrBr) 192; formed C-Br in CC(C)(C)CNC(=O)c1cccc(CCBr)c1 301, H-Br in hydrogen bromide (Br) 365; ΔH 618 - 666 = -48 kJ/mol